Acidities (calculated, isolated molecules, 298.15 K, from a machine-learned potential, ±0.6 kcal/mol)

COCC(CO)C(=O)NCc1ccccc1:

ion formed: atom, deprotonation enthalpy (kcal/mol)
- COCC(CO)C(=O)[N-]Cc1ccccc1: N, 344.7
- COC[C-](CO)C(=O)NCc1ccccc1: C, 359.5

C=CCNS(=O)(=O)c1cccc(C=O)c1:

- C=CC[N-]S(=O)(=O)c1cccc(C=O)c1: N, 335.5

NC(=O)C1OC1Oc1ccccc1:

- [NH-]C(=O)C1OC1Oc1ccccc1: N, 352.1
- NC(=O)[C-]1OC1Oc1ccccc1: C, 371.4

Cc1cccc(C=CCC(N)=O)c1:

- Cc1cccc(C=C[CH-]C(N)=O)c1: C, 350.1
- Cc1cccc(C=CCC([NH-])=O)c1: N, 356.6

CC(=O)Nc1cncc(S)c1:

- CC(=O)Nc1cncc([S-])c1: S, 332.2
- CC(=O)[N-]c1cncc(S)c1: N, 339.7
- [CH2-]C(=O)Nc1cncc(S)c1: C, 359.9

CN(C)c1cccnc1S(C)(=O)=O:

- [CH2-]S(=O)(=O)c1ncccc1N(C)C: C, 366.1

C=CNC(C=C)OC(C)=O:

- C=CNC(C=C)OC([CH2-])=O: C, 364.4

CS(=O)(=O)c1ccc(C2CC2)nc1:

- [CH2-]S(=O)(=O)c1ccc(C2CC2)nc1: C, 360.5

CC(=O)Oc1cc(-c2ccccc2)oc1CN:

- [CH2-]C(=O)Oc1cc(-c2ccccc2)oc1CN: C, 355.7
- CC(=O)Oc1cc(-c2ccccc2)oc1C[NH-]: N, 387.2

CC(C)(C)C1CC(F)C(=O)O1:

- CC(C)(C)C1C[C-](F)C(=O)O1: C, 366.7